Conformers (calculated, isolated molecules, atoms numbered as in the SMILES, hydrogens last, from a machine-learned potential, ±0.1 kcal/mol)

C[S@@](=O)C/C(Cl)=N/O

conformer: shape | energy above the lowest (kcal/mol)
1: C1-S2-C4-C5 72°; S2-C4-C5-Cl6 72°; C5-N7-O8-H14 178° | 0.00
2: C1-S2-C4-C5 63°; S2-C4-C5-Cl6 -101°; C5-N7-O8-H14 -179° | 0.75
3: C1-S2-C4-C5 -177°; S2-C4-C5-Cl6 -68°; C5-N7-O8-H14 178° | 0.89
4: C1-S2-C4-C5 -61°; S2-C4-C5-Cl6 -83°; C5-N7-O8-H14 -178° | 1.16
5: C1-S2-C4-C5 -56°; S2-C4-C5-Cl6 95°; C5-N7-O8-H14 -179° | 1.57

C[S@@](=O)C/C(Cl)=N\O

1: C1-S2-C4-C5 70°; S2-C4-C5-Cl6 74°; C5-N7-O8-H14 -177° | 0.00
2: C1-S2-C4-C5 66°; S2-C4-C5-Cl6 -103°; C5-N7-O8-H14 179° | 0.40
3: C1-S2-C4-C5 -51°; S2-C4-C5-Cl6 106°; C5-N7-O8-H14 43°; hydrogen bond O8-H···O3 1.75 Å | 1.00
4: C1-S2-C4-C5 176°; S2-C4-C5-Cl6 97°; C5-N7-O8-H14 -180° | 1.59
5: C1-S2-C4-C5 -175°; S2-C4-C5-Cl6 -66°; C5-N7-O8-H14 -177° | 1.62

C[S@@](=O)C/C(N)=N/O

1: C1-S2-C4-C5 -54°; S2-C4-C5-N6 -61°; C4-C5-N6-H14 28°; C5-N7-O8-H16 -178°; hydrogen bond N6-H···O3 2.07 Å | 0.00
2: C1-S2-C4-C5 -176°; S2-C4-C5-N6 64°; C4-C5-N6-H14 -27°; C5-N7-O8-H16 -178°; hydrogen bond N6-H···O3 2.14 Å | 1.46
3: C1-S2-C4-C5 75°; S2-C4-C5-N6 71°; C4-C5-N6-H14 -166°; C5-N7-O8-H16 179° | 3.88